**Isomers (calculated, isolated molecules, 298.15 K, from a machine-learned potential, ±0.009 eV)**

**C5H8O3S**

isomer: enthalpy above the lowest of these (eV)
C[S@@](=O)[C@H](C=O)/C=C\O: 0.000
C[S@@](=O)[C@@H](C=O)/C=C\O: 0.018
C[S@@](=O)[C@@H](C=O)/C=C/O: 0.242
C[S@@](=O)[C@H](C=O)/C=C/O: 0.251

**C10H9NO**

N#CCO/C=C/c1ccccc1: 0.000
N#CCO/C=C\c1ccccc1: 0.035